Calculated bond dissociation enthalpies (isolated molecules, 298.15 K, machine-learned potential, ±2 kJ/mol)

c1scc2c1CCC1CCCCC21:

| bond | radicals formed | bond dissociation enthalpy (kJ/mol) |
| --- | --- | --- |
| C-H | c1scc2c1CCC1CCCC[C]21 + hydrogen atom, [H] | 357.9 |
| C-H | [CH]1CC2CCCCC2c2cscc21 + hydrogen atom, [H] | 360.5 |
| C-H | c1scc2c1CC[C]1CCCCC12 + hydrogen atom, [H] | 407.8 |
| C-H | [CH]1Cc2cscc2C2CCCCC12 + hydrogen atom, [H] | 413.4 |
| C-H | [CH]1CCC2CCc3cscc3C2C1 + hydrogen atom, [H] | 414.0 |
| C-H | [CH]1CCC2c3cscc3CCC2C1 + hydrogen atom, [H] | 414.1 |
| C-H | [CH]1CCCC2c3cscc3CCC12 + hydrogen atom, [H] | 415.9 |
| C-H | [CH]1CCCC2CCc3cscc3C12 + hydrogen atom, [H] | 416.0 |
| C-H | [c]1scc2c1C1CCCCC1CC2 + hydrogen atom, [H] | 489.5 |
| C-H | [c]1scc2c1CCC1CCCCC21 + hydrogen atom, [H] | 490.8 |

c1scc2c1CCC2:

| bond | radicals formed | bond dissociation enthalpy (kJ/mol) |
| --- | --- | --- |
| C-H | [CH]1CCc2cscc21 + hydrogen atom, [H] | 366.3 |
| C-H | [CH]1Cc2cscc2C1 + hydrogen atom, [H] | 407.2 |
| C-H | [c]1scc2c1CCC2 + hydrogen atom, [H] | 490.5 |

c1scc2c1CCCC2:

| bond | radicals formed | bond dissociation enthalpy (kJ/mol) |
| --- | --- | --- |
| C-H | [CH]1CCCc2cscc21 + hydrogen atom, [H] | 361.5 |
| C-H | [CH]1CCc2cscc2C1 + hydrogen atom, [H] | 413.8 |
| C-H | [c]1scc2c1CCCC2 + hydrogen atom, [H] | 491.0 |

c1scc2c1CCCN2:

| bond | radicals formed | bond dissociation enthalpy (kJ/mol) |
| --- | --- | --- |
| N-H | c1scc2c1CCC[N]2 + hydrogen atom, [H] | 351.7 |
| C-H | [CH]1CCNc2cscc21 + hydrogen atom, [H] | 360.1 |
| C-H | [CH]1CCc2cscc2N1 + hydrogen atom, [H] | 377.7 |
| C-H | [CH]1CNc2cscc2C1 + hydrogen atom, [H] | 419.4 |
| C-H | [c]1scc2c1NCCC2 + hydrogen atom, [H] | 481.1 |
| C-H | [c]1scc2c1CCCN2 + hydrogen atom, [H] | 491.0 |

c1scc2c1CCN2:

| bond | radicals formed | bond dissociation enthalpy (kJ/mol) |
| --- | --- | --- |
| N-H | c1scc2c1CC[N]2 + hydrogen atom, [H] | 345.8 |
| C-H | [CH]1CNc2cscc21 + hydrogen atom, [H] | 360.2 |
| C-H | [CH]1Cc2cscc2N1 + hydrogen atom, [H] | 381.6 |
| C-H | [c]1scc2c1CCN2 + hydrogen atom, [H] | 490.8 |
| C-H | [c]1scc2c1NCC2 + hydrogen atom, [H] | 495.3 |

c1scc2c1COCN2:

| bond | radicals formed | bond dissociation enthalpy (kJ/mol) |
| --- | --- | --- |
| N-H | c1scc2c1COC[N]2 + hydrogen atom, [H] | 345.6 |
| C-H | [CH]1OCNc2cscc21 + hydrogen atom, [H] | 349.1 |
| C-H | [CH]1Nc2cscc2CO1 + hydrogen atom, [H] | 382.2 |
| C-H | [c]1scc2c1COCN2 + hydrogen atom, [H] | 492.0 |
| C-H | [c]1scc2c1NCOC2 + hydrogen atom, [H] | 496.2 |